## Computed acidities (gas phase, 298.15 K, ±2 kJ/mol)

### O=CCCN=O

| ion formed | atom | deprotonation enthalpy (kJ/mol) |
| --- | --- | --- |
| O=C[CH-]CN=O | C | 1470 |

### O=NC(CC(F)(F)F)[N+](=O)[O-]

| ion formed | atom | deprotonation enthalpy (kJ/mol) |
| --- | --- | --- |
| O=N[C-](CC(F)(F)F)[N+](=O)[O-] | C | 1301 |